## Conformers of COC(=O)CO/C=C/OC(C)=O, calculated (gas phase, atoms numbered as in the SMILES, hydrogens last, machine-learned potential, ±0.004 eV)

conformer: shape | ΔE (eV)
1: C1-O2-C3-O4 0°; O2-C3-C5-O6 165°; C3-C5-O6-C7 -72°; C5-O6-C7-C8 -1°; C7-C8-O9-C10 -177° | 0.000
2: C1-O2-C3-O4 -1°; O2-C3-C5-O6 166°; C3-C5-O6-C7 -73°; C5-O6-C7-C8 -2°; C7-C8-O9-C10 180° | 0.001
3: C1-O2-C3-O4 -2°; O2-C3-C5-O6 -26°; C3-C5-O6-C7 -71°; C5-O6-C7-C8 1°; C7-C8-O9-C10 -177° | 0.014
4: C1-O2-C3-O4 -1°; O2-C3-C5-O6 179°; C3-C5-O6-C7 -180°; C5-O6-C7-C8 0°; C7-C8-O9-C10 -179° | 0.020
5: C1-O2-C3-O4 0°; O2-C3-C5-O6 6°; C3-C5-O6-C7 -178°; C5-O6-C7-C8 0°; C7-C8-O9-C10 -173° | 0.038